Proton affinities, calculated (gas phase, 298.15 K, ±0.5 kcal/mol)

CC(C)(C)COC(=O)C(N)Cl

ion formed: atom | proton affinity (kcal/mol)
CC(C)(C)COC(=O)C([NH3+])Cl: N | 207.0
CC(C)(C)COC(=[OH+])C(N)Cl: O | 201.4

CC(C)(C)COC(=O)C(N)F

CC(C)(C)COC(=O)C([NH3+])F: N | 204.9
CC(C)(C)COC(=[OH+])C(N)F: O | 200.5